## Computed reaction thermochemistry (isolated molecules, 298.15 K, ±0.7 kcal/mol)

| reaction | type | reaction enthalpy (kcal/mol) | ΔG (kcal/mol) |
| --- | --- | --- | --- |
| O=P(O)(O)OCC=CCS + hydrogen bromide (Br) → O=P(O)(O)OCCC(Br)CS | addition of hydrogen bromide to the C=C bond | -15.3 | -4.2 |
| O=P(O)(O)OCC=CCS + hydrogen chloride (Cl) → O=P(O)(O)OCCC(Cl)CS | addition of hydrogen chloride to the C=C bond | -14.3 | -3.0 |
| O=P(O)(O)OCC=CCS + bromine (BrBr) → O=P(O)(O)OCC(Br)C(Br)CS | addition of bromine to the C=C bond | -26.7 | -14.8 |
| O=P(O)(O)OCC=CCS + chlorine (ClCl) → O=P(O)(O)OCC=CC(S)Cl + hydrogen chloride (Cl) | chlorination of a saturated carbon | -24.3 | -24.6 |
| Cc1ccc(CC(C(=O)O)S(C)=O)cc1 + chlorine (ClCl) → Cc1ccc(CC(C(=O)O)S(C)=O)cc1Cl + hydrogen chloride (Cl) | chlorination of the aromatic ring | -30.3 | -28.8 |
| Cc1ccc(CC(C(=O)O)S(C)=O)cc1 + methane (C) → CCc1ccc(C)cc1 + CS(=O)CC(=O)O | exchange of groups with methane | 5.1 | 2.1 |
| Cc1ccc(CC(C(=O)O)S(C)=O)cc1 + chlorine (ClCl) → Cc1ccc(CC(C(=O)O)S(C)=O)c(Cl)c1 + hydrogen chloride (Cl) | chlorination of the aromatic ring | -28.7 | -27.7 |
| Cc1ccc(CC(C(=O)O)S(C)=O)cc1 + chlorine (ClCl) → Cc1ccc(CC(Cl)(C(=O)O)S(C)=O)cc1 + hydrogen chloride (Cl) | chlorination of a saturated carbon | -26.5 | -25.3 |
| Nc1ccc(C(Br)CB(O)O)cc1 + chlorine (ClCl) → Nc1ccc(C(Br)C(Cl)B(O)O)cc1 + hydrogen chloride (Cl) | chlorination of a saturated carbon | -27.5 | -26.8 |
| Nc1ccc(C(Br)CB(O)O)cc1 → Nc1ccc(C=CB(O)O)cc1 + hydrogen bromide (Br) | loss of hydrogen bromide | 13.5 | 2.2 |
| Nc1ccc(C(Br)CB(O)O)cc1 + chlorine (ClCl) → Nc1ccc(C(Cl)(Br)CB(O)O)cc1 + hydrogen chloride (Cl) | chlorination of a saturated carbon | -26.5 | -25.3 |
| Nc1ccc(C(Br)CB(O)O)cc1 + ammonia (N) → Nc1ccc(C(N)CB(O)O)cc1 + hydrogen bromide (Br) | exchange of bromine for amino | 1.8 | 2.6 |
| CCN1CCC(NC(C)=O)C1 + chlorine (ClCl) → CCN1CCC(NC(=O)CCl)C1 + hydrogen chloride (Cl) | chlorination of a saturated carbon | -27.2 | -25.9 |
| CCN1CCC(NC(C)=O)C1 + chlorine (ClCl) → CCN1CCC(Cl)(NC(C)=O)C1 + hydrogen chloride (Cl) | chlorination of a saturated carbon | -29.1 | -27.9 |
| CCN1CCC(NC(C)=O)C1 + water (O) → acetic acid (CC(=O)O) + CCN1CCC(N)C1 | hydrolysis of the C(=O)-N bond | 6.2 | 4.9 |
| CCN1CCC(NC(C)=O)C1 + methane (C) → ethane (CC) + CCN1CCC(NC=O)C1 | exchange of groups with methane | 8.8 | 8.5 |
| O=C(CC1CCC1)c1ccco1 + nitric acid (O[N+](=O)[O-]) → O=C(CC1CCC1)c1occc1[N+](=O)[O-] + water (O) | nitration of the aromatic ring with nitric acid | -20.3 | -18.5 |
| O=C(CC1CCC1)c1ccco1 + methanol (CO) → COC(O)(CC1CCC1)c1ccco1 | addition of methanol to the carbonyl group | -6.1 | 7.0 |
| O=C(CC1CCC1)c1ccco1 + chlorine (ClCl) → O=C(CC1CCC1)c1cc(Cl)co1 + hydrogen chloride (Cl) | chlorination of the aromatic ring | -25.5 | -24.8 |
| O=C(CC1CCC1)c1ccco1 + water (O) → OC(O)(CC1CCC1)c1ccco1 | hydration of the carbonyl group | -0.6 | 11.4 |
| C=CCOC=COC(C)=O + methane (C) → propene (C=CC) + COC=COC(C)=O | exchange of groups with methane | 3.8 | 1.6 |
| C=CCOC=COC(C)=O + hydrogen bromide (Br) → CC(=O)OC=COCCCBr | addition of hydrogen bromide to the C=C bond | -18.0 | -7.2 |
| C=CCOC=COC(C)=O + hydrogen chloride (Cl) → CC(=O)OC=COCCCCl | addition of hydrogen chloride to the C=C bond | -16.6 | -5.6 |
| C=CCOC=COC(C)=O + hydrogen chloride (Cl) → CC(=O)OC=COCC(C)Cl | addition of hydrogen chloride to the C=C bond | -17.4 | -6.6 |
| CC(C)(CN)C1CCCNCC1 + methane (C) → CC(C)CN + CC1CCCNCC1 | exchange of groups with methane | 1.6 | -1.6 |
| CC(C)(CN)C1CCCNCC1 + methane (C) → ethane (CC) + CC(CN)C1CCCNCC1 | exchange of groups with methane | 3.1 | 1.5 |
| CC(C)(CN)C1CCCNCC1 + chlorine (ClCl) → CC(C)(CN)C1CCCNCC1Cl + hydrogen chloride (Cl) | chlorination of a saturated carbon | -31.1 | -30.1 |
| CC(C)(CN)C1CCCNCC1 + chlorine (ClCl) → CC(C)(CN)C1CCNC(Cl)CC1 + hydrogen chloride (Cl) | chlorination of a saturated carbon | -37.9 | -37.4 |
| ON=Cc1ccccc1C(Cl)=NO + chlorine (ClCl) → ON=Cc1c(Cl)cccc1C(Cl)=NO + hydrogen chloride (Cl) | chlorination of the aromatic ring | -26.1 | -25.5 |
| ON=Cc1ccccc1C(Cl)=NO + nitric acid (O[N+](=O)[O-]) → O=[N+]([O-])c1cccc(C=NO)c1C(Cl)=NO + water (O) | nitration of the aromatic ring with nitric acid | -25.0 | -23.6 |
| ON=Cc1ccccc1C(Cl)=NO + hydrogen ([H][H]) → ON=C(Cl)c1ccccc1CNO | hydrogenation of the C=N bond | -13.7 | -4.8 |
| ON=Cc1ccccc1C(Cl)=NO + nitric acid (O[N+](=O)[O-]) → O=[N+]([O-])c1ccc(C(Cl)=NO)c(C=NO)c1 + water (O) | nitration of the aromatic ring with nitric acid | -29.0 | -27.5 |
| C=CC(OC)OC=CCl + chlorine (ClCl) → C=CC(Cl)(OC)OC=CCl + hydrogen chloride (Cl) | chlorination of a saturated carbon | -30.7 | -29.7 |
| C=CC(OC)OC=CCl + hydrogen ([H][H]) → CCC(OC)OC=CCl | hydrogenation of the C=C bond | -32.1 | -23.5 |
| C=CC(OC)OC=CCl + chlorine (ClCl) → C=CC(OC=CCl)OCCl + hydrogen chloride (Cl) | chlorination of a saturated carbon | -29.8 | -29.0 |
| C=CC(OC)OC=CCl + 1,3-butadiene (C=CC=C) → C=CC(OC)OC1CC=CCC1Cl | Diels-Alder reaction with 1,3-butadiene | -41.8 | -26.5 |
| CC(=O)C1CCCCC1Br + methane (C) → ethane (CC) + O=CC1CCCCC1Br | exchange of groups with methane | 10.8 | 10.3 |
| CC(=O)C1CCCCC1Br → CC(=O)C1=CCCCC1 + hydrogen bromide (Br) | loss of hydrogen bromide | 14.6 | 3.5 |
| CC(=O)C1CCCCC1Br + methane (C) → CC1CCCCC1Br + acetaldehyde (CC=O) | exchange of groups with methane | 8.8 | 6.8 |
| CC(=O)C1CCCCC1Br + hydrogen chloride (Cl) → CC(=O)C1CCCCC1Cl + hydrogen bromide (Br) | exchange of bromine for chlorine | 2.0 | 1.9 |
| CC(C)C(O)(O)Cc1ccc(C(F)(F)F)cc1 → CC(C)=C(O)Cc1ccc(C(F)(F)F)cc1 + water (O) | loss of water | 17.2 | 4.5 |
| CC(C)C(O)(O)Cc1ccc(C(F)(F)F)cc1 + chlorine (ClCl) → CC(C)C(O)(O)Cc1ccc(C(F)(F)F)cc1Cl + hydrogen chloride (Cl) | chlorination of the aromatic ring | -27.4 | -26.4 |
| CC(C)C(O)(O)Cc1ccc(C(F)(F)F)cc1 → CC(C)C(O)=Cc1ccc(C(F)(F)F)cc1 + water (O) | loss of water | 13.7 | 1.8 |
| CC(C)C(O)(O)Cc1ccc(C(F)(F)F)cc1 + chlorine (ClCl) → CC(CCl)C(O)(O)Cc1ccc(C(F)(F)F)cc1 + hydrogen chloride (Cl) | chlorination of a saturated carbon | -27.7 | -26.7 |
| COC1C=C1c1ccc(F)cc1 + hydrogen bromide (Br) → COC1C(Br)C1c1ccc(F)cc1 | addition of hydrogen bromide to the C=C bond | -29.4 | -17.6 |
| COC1C=C1c1ccc(F)cc1 + hydrogen ([H][H]) → COC1CC1c1ccc(F)cc1 | hydrogenation of the C=C bond | -45.0 | -34.9 |
| COC1C=C1c1ccc(F)cc1 + water (O) → COC1CC1(O)c1ccc(F)cc1 | addition of water to the C=C bond | -26.0 | -13.3 |
| COC1C=C1c1ccc(F)cc1 + chlorine (ClCl) → COC1C=C1c1ccc(F)cc1Cl + hydrogen chloride (Cl) | chlorination of the aromatic ring | -28.7 | -27.9 |